Bonds broken and formed (calculated, isolated molecules, 298.15 K, bond dissociation enthalpies in kcal/mol, ±0.6 kcal/mol)

CC(=O)OCOc1cccc(N)c1 + hydrogen sulfide (S) → CC(=O)S + Nc1cccc(OCO)c1
Broken: C-O in CC(=O)OCOc1cccc(N)c1 97.1, S-H in hydrogen sulfide (S) 90.9
Formed: C-S in CC(=O)S 74.1, O-H in Nc1cccc(OCO)c1 105.5
ΔH = 188.0 - 179.6 = 8.4 kcal/mol